## Calculated geometry (isolated molecules, Å, at the energy minimum)

31
C9H11N7O3S
S 2.9419 1.6639 -2.2473
N 1.2569 2.1010 0.4467
N -2.1478 -0.1855 0.1716
C -1.5808 -1.2976 0.6469
N 0.3865 -2.1887 1.8169
H 0.3182 -1.7135 -0.2026
H -0.5699 0.4508 -1.6406
H 0.9287 1.0921 -3.4611
N -4.2985 -1.1767 0.3422
C 1.2537 1.1704 -2.4341
C 0.4232 0.8325 -1.4482
H 1.6948 2.5280 2.4458
O 3.4895 0.8706 -1.2002
H 2.6839 3.8551 -2.4671
C -0.0632 -1.3056 0.7383
C 1.3098 1.8219 1.7316
C -3.4707 -0.1765 0.0426
C -2.3544 -2.4130 0.9815
H 2.4296 3.3061 -0.8714
H 1.3650 -2.4099 1.6842
C 0.4807 0.0839 0.9125
H 0.3343 -1.6735 2.6904
H -0.9233 -3.4015 1.6751
N 0.7191 0.9652 -0.0786
O -1.8596 -3.5785 1.4302
C -3.7333 -2.2844 0.8094
N 0.8509 0.5889 2.0710
N 2.9457 3.2048 -1.7409
O 3.4826 1.6570 -3.5647
H -4.3770 -3.1178 1.0596
H -3.9165 0.7305 -0.3403

Structure: N[C@@H](c1ncncc1O)c1ncnn1/C=C\S(N)(=O)=O

31
C12H16N2O
C 1.3953 1.6910 1.6674
H -0.2596 -2.8128 -0.6590
H -0.1545 2.4086 -3.1614
H -3.9351 0.8345 -3.3889
C 0.5434 -0.5532 1.7249
H 0.3814 2.0700 1.5744
H 0.7570 -1.3932 -0.9087
H 1.6160 -2.4042 1.1897
N -2.0689 1.6923 -3.3750
C -1.4887 -0.0122 -1.2110
C -0.5402 0.8848 -1.7014
O -1.5748 0.6687 1.7529
C 0.6196 -1.9728 1.1704
H 3.1688 -0.2884 2.2449
C 0.0304 -1.8518 -0.2392
C -2.7333 -0.0245 -1.8287
H -2.0639 -1.4994 0.1892
H 3.0224 -1.0257 0.6340
H 1.6662 1.6958 2.7333
C -0.8766 1.7036 -2.7697
H 0.4399 0.9476 -1.2448
C -2.9711 0.8351 -2.8960
H 3.5315 0.6487 0.7841
C 2.8726 -0.1108 1.2004
H 2.0691 2.3608 1.1363
H -0.0202 -2.6083 1.7872
C -1.1722 -0.9147 -0.0534
N 1.4992 0.3565 1.0890
C -0.8413 -0.1273 1.2252
H 0.6009 -0.5072 2.8210
H -3.5134 -0.6914 -1.4873

Structure: CN(C)[C@@H]1CC[C@H](c2ccncc2)C1=O

21
C9H9NO2
O 0.2776 -0.3743 -2.7216
H 1.7500 -1.3268 1.8985
C 1.3440 -2.0329 -0.1606
C -2.1197 1.6602 0.7385
H -3.0378 2.2019 0.9188
C -0.7881 0.5722 -0.7887
C 1.4056 -0.5311 -0.1613
H 0.4144 -2.4862 0.1503
C -0.6711 0.1870 -2.2436
H 1.8645 -2.5472 -0.9525
H 2.0040 -0.1127 -0.9557
C 0.1858 0.2506 0.1687
H -1.4065 1.7749 2.7584
N -1.9076 1.2495 -0.5088
C -0.0565 0.7077 1.4642
H 3.2160 -1.3391 0.8258
H 0.6718 0.5128 2.2381
H -2.3383 0.9915 -2.3502
C -1.2122 1.4153 1.7587
C 2.1397 -1.3118 0.8917
O -1.7355 0.5384 -2.9689

Structure: O=C(O)c1ncccc1C1CC1

24
C8H10BrN3O2
N 1.6893 -1.0078 -1.0930
H -1.2417 -2.9770 -1.0052
H 2.4186 2.5353 0.4371
C -0.3428 -0.8434 -0.0562
H -2.6816 1.8565 1.6438
H 3.4190 1.5703 -1.4141
H 4.0401 0.7538 0.0222
C 1.2306 0.8983 0.2948
C 3.4485 0.6157 -0.8842
C 2.0708 0.1346 -0.5567
C -2.0424 1.5243 0.8373
H -3.7960 -2.5634 0.6922
N 0.4712 -1.5100 -0.8397
Br -1.7146 3.1125 -0.2768
H 0.9419 2.6500 1.2524
H 3.9361 -0.1170 -1.5193
O -1.5759 -1.3333 0.2278
C -3.1330 -3.0550 -0.0034
H -2.5244 0.8070 0.1840
N 1.6665 2.0509 0.8931
C -0.0242 0.3852 0.5352
C -1.9553 -2.5382 -0.3277
O -0.8691 1.0431 1.3990
H -3.4315 -3.9923 -0.4426

Structure: C=COc1nnc(C)c(N)c1OCBr

27
C5H13BN4O3Si
H 2.0646 -2.5010 0.5231
C 2.9486 -2.1013 0.0294
N 0.9140 -0.7624 -1.1212
O -1.7668 0.9890 -2.9480
O 2.7917 -2.1514 -1.3896
H -1.1441 -0.9137 2.6460
H -2.2574 -1.2556 1.3239
N 0.4460 -0.6635 -3.2902
N 0.0951 -0.2743 -2.0678
H 1.3197 1.0350 0.8695
H -2.3638 1.9591 2.8745
H 0.7378 1.6376 2.4271
C 1.7645 -1.4588 -1.8501
H 0.6164 2.6533 0.9926
H 3.1121 -1.0759 0.3563
H -0.5170 -1.4629 1.0866
H -2.3950 2.9936 1.4456
H -1.3818 0.6266 -3.7516
C -1.2760 -0.8451 1.5648
C 0.5435 1.6264 1.3532
O -1.4332 0.9960 -0.6252
H -3.4504 1.5843 1.5356
C -2.4585 1.9603 1.7876
B -1.0880 0.6117 -1.8464
H 3.8153 -2.7125 0.2493
Si -1.1371 0.9196 1.0066
N 1.4998 -1.4142 -3.1818

Structure: COc1nnn(B(O)O[Si](C)(C)C)n1

16
C5H7NO2S
O 0.7927 -1.9931 2.0161
H 1.9513 0.6735 0.8633
H -1.1458 -0.1524 -2.5321
C 1.2794 -0.8971 2.1377
H 1.9581 -0.6660 2.9746
S -0.4955 1.3520 -0.7949
H -0.7351 -0.7264 0.3742
H 0.4786 1.0274 1.7542
H -2.1807 1.2969 -2.4251
C 0.1388 -0.1782 0.0191
O -1.2684 2.0379 0.2626
N 1.4261 -1.5484 -1.7925
H -2.3868 -0.0149 -1.2329
C -1.6748 0.5196 -1.8585
C 0.8588 -0.9768 -0.9621
C 1.0034 0.2458 1.1963

Structure: C[S@@](=O)[C@@H](C#N)CC=O